Geometry (computed, isolated molecules, Å, at the energy minimum)

**CP(C)[C@@]1(C(=O)O)C[C@@H]2NCC[C@@]21C(=O)Oc1cnns1, C12H16N3O4PS**

Rotational constants (GHz): 0.438, 0.206, 0.174

37
CP(C)[C@@]1(C(=O)O)C[C@@H]2NCC[C@@]21C(=O)Oc1cnns1
O -1.9880 1.9504 -0.3149
C -0.8066 1.6483 -2.6892
H -3.2383 -2.4357 1.5885
N -2.4029 -0.6962 2.4457
O -0.7021 0.7229 -1.6971
C 2.9969 0.6673 1.5623
H 3.0000 -0.5465 -0.9693
N -1.1196 3.4791 -4.2509
C 2.4523 0.3817 -1.1335
H -2.8752 -0.9536 -0.2966
S -1.5833 3.1634 -2.6680
N -0.4331 2.5154 -4.7667
H 0.6284 0.5067 2.9164
C -0.2369 1.4704 -3.9206
H -1.5155 -2.5206 1.9343
H 1.3031 -2.9554 -0.8460
H -1.5982 1.2382 2.1886
C -1.0497 -0.1248 0.4762
C 1.0575 -1.7284 0.5349
C -2.3115 -1.8678 1.5708
O 0.8153 -2.1289 -0.7329
C 0.0590 -0.2370 2.3649
H -1.5078 -2.0542 -0.4884
H 1.7327 0.2389 -1.9341
H 0.0871 -1.1757 2.9134
C 0.4470 -0.4077 0.8700
H 3.1593 1.1542 -1.4364
C -1.3066 0.9806 -0.4958
H 0.3201 0.6065 -4.2422
H 3.2868 -0.3835 1.5828
C -1.9634 -1.3268 0.1758
H -3.3043 -0.2535 2.3150
C -1.3627 0.1999 1.9761
P 1.6218 0.9841 0.3896
H 2.7407 0.9910 2.5678
H 3.8438 1.2655 1.2253
O 1.7538 -2.3682 1.2843

**CP(C)[C@@]1(C(=O)O)C[C@H]2NCC[C@]21C(=O)Oc1cnns1, C12H16N3O4PS**

Rotational constants (GHz): 0.449, 0.197, 0.177

37
CP(C)[C@@]1(C(=O)O)C[C@H]2NCC[C@]21C(=O)Oc1cnns1
P -0.8019 -0.9068 1.8643
O -0.4955 -2.9328 -0.9430
H 0.2011 -3.5148 -1.2742
H -1.1189 -2.8959 3.1642
C 0.9877 -0.8154 2.2492
H -2.6259 3.0847 0.6297
H 1.5780 -1.5582 1.7146
C -1.0924 -2.7043 2.0917
H -0.3440 2.7539 -0.0107
N 5.0154 1.3180 -2.4104
H -2.8087 1.3887 1.1091
H -0.3224 -3.3281 1.6402
H -1.8075 0.4531 -2.4210
H -3.6650 1.6410 -1.1560
H 4.0777 1.9122 0.6049
H -3.0203 -0.6574 0.1424
C 0.6549 0.8620 -1.3835
N 5.1959 1.6422 -1.1734
C -2.3382 2.0642 0.3854
H -0.4294 1.7006 1.4009
N -2.6716 1.7566 -1.0058
C -2.2404 -0.7644 -0.6118
O 0.7588 0.6842 -2.5642
C -1.9204 0.5665 -1.3458
S 3.4044 1.0076 -2.7644
O 1.3114 -1.6354 -0.7195
H -2.4683 -1.6132 -1.2490
C 2.9355 1.3268 -1.1598
C -0.5880 0.6908 -0.5621
O 1.6974 1.2731 -0.6031
H 1.3700 0.1741 2.0007
H 1.1008 -0.9655 3.3231
C 4.0515 1.6583 -0.4411
C -0.8253 1.8683 0.4020
C -0.8143 -0.7729 -0.0020
H -2.0611 -2.9783 1.6757
C 0.1190 -1.7835 -0.5975